Distorted molecules: calculated positions (Å), displacements from the relaxed shape (Å), forces (eV/Å, ±0.009) and work on the way back, half of force times distance (eV); atoms in the order of the SMILES, hydrogens last

## CC/C=C\C=C\OC(F)(F)F

atom	x (Å)	y (Å)	z (Å)	dx (Å)	dy (Å)	dz (Å)	Fx (eV/Å)	Fy (eV/Å)	Fz (eV/Å)	work (eV)
C1	-3.242	-1.194	-0.279	0.000	0.000	0.000	0.023	-0.034	-0.004	0.000
C2	-2.518	0.052	0.228	0.000	0.000	0.000	0.019	-0.014	0.053	0.000
C3	-1.668	0.666	-0.839	0.000	0.000	0.000	0.008	-0.072	0.146	0.000
C4	-0.328	0.740	-0.865	0.000	0.000	0.000	-0.313	0.881	-1.719	0.000
C5	0.611	0.292	0.071	0.040	0.049	-0.088	-3.347	-2.719	4.866	0.348
C6	1.893	0.364	0.043	0.000	0.000	0.000	2.985	0.712	-1.091	0.000
O7	2.713	-0.134	1.044	0.000	0.000	0.000	-0.396	-0.059	0.076	0.000
C8	4.033	0.041	0.857	0.000	0.000	0.000	0.047	0.073	-0.099	0.000
F9	4.466	-0.540	-0.263	0.000	0.000	0.000	-0.001	-0.012	0.015	0.000
F10	4.364	1.332	0.774	0.000	0.000	0.000	-0.011	-0.021	0.014	0.000
F11	4.665	-0.492	1.881	0.000	0.000	0.000	-0.035	-0.005	0.004	0.000
H12	-3.912	-1.594	0.480	0.000	0.000	0.000	0.003	0.003	0.006	0.000
H13	-2.527	-1.971	-0.549	0.000	0.000	0.000	-0.016	0.022	0.000	0.000
H14	-3.835	-0.965	-1.164	0.000	0.000	0.000	-0.013	0.005	-0.014	0.000
H15	-1.923	-0.199	1.105	0.000	0.000	0.000	-0.004	0.006	-0.022	0.000
H16	-3.257	0.787	0.553	0.000	0.000	0.000	0.000	0.005	-0.004	0.000
H17	-2.206	1.071	-1.690	0.000	0.000	0.000	0.060	-0.016	0.029	0.000
H18	0.142	1.205	-1.724	0.000	0.000	0.000	-0.239	0.120	-0.246	0.000
H19	0.177	-0.243	1.041	0.000	0.000	0.000	0.914	1.122	-2.032	0.000
H20	2.394	0.830	-0.793	0.000	0.000	0.000	0.317	0.003	0.019	0.000

Sum of the work: 0.348 eV. Energy above the relaxed shape: 0.366 eV

## N#Cc1ccc([C@H](N)CCl)cc1

atom	x (Å)	y (Å)	z (Å)	dx (Å)	dy (Å)	dz (Å)	Fx (eV/Å)	Fy (eV/Å)	Fz (eV/Å)	work (eV)
N1	2.724	-4.188	1.059	-0.024	0.077	0.054	1.208	-1.785	0.485	0.070
C2	2.099	-3.243	0.922	-0.046	0.051	0.096	-0.284	-0.507	-0.253	0.019
C3	1.358	-2.118	0.644	-0.036	-0.027	0.038	-0.693	2.610	-1.374	0.049
C4	0.023	-2.156	0.128	-0.039	0.010	-0.068	1.430	-2.051	1.728	0.097
C5	-0.669	-1.009	-0.040	-0.006	-0.007	-0.028	0.493	2.814	-0.449	0.005
C6	-0.036	0.298	0.149	0.035	0.053	-0.038	0.101	-3.091	1.336	0.106
C7	-0.759	1.577	-0.047	0.075	0.059	0.048	-5.091	-4.313	-4.589	0.428
N8	-2.264	1.440	0.161	-0.019	0.082	-0.059	3.424	-4.215	4.167	0.328
C9	-0.719	1.790	-1.547	-0.028	-0.035	0.032	2.356	1.523	-0.557	0.069
Cl10	-1.485	3.359	-2.030	-0.033	-0.031	-0.041	0.184	-0.363	0.139	0.000
C11	1.296	0.282	0.617	0.036	-0.027	0.017	-2.340	-1.971	-1.823	0.031
C12	2.040	-0.892	0.732	0.045	-0.044	-0.078	-2.088	0.215	0.817	0.084
H13	-0.427	-3.172	0.108	-0.033	-0.039	0.064	0.089	1.010	-0.344	0.032
H14	-1.678	-1.046	-0.365	0.020	0.004	-0.046	-0.746	0.090	-0.172	0.003
H15	-0.330	2.327	0.388	0.023	-0.007	-0.070	2.445	4.424	2.886	0.088
H16	-2.737	2.248	0.049	0.009	0.050	0.091	-1.448	3.501	-0.720	-0.048
H17	-2.300	1.246	1.217	0.069	0.015	0.001	-0.567	0.203	-1.933	0.019
H18	0.356	1.859	-1.832	0.001	-0.041	0.029	-0.777	0.146	-0.137	0.005
H19	-1.167	1.030	-2.143	0.021	-0.032	0.028	-0.547	-0.621	-0.003	-0.004
H20	1.684	1.206	0.729	-0.038	-0.067	-0.034	1.776	2.696	0.666	0.135
H21	3.006	-0.801	1.144	-0.019	-0.004	0.010	1.074	-0.314	0.132	0.009

Sum of the work: 1.525 eV. Energy above the relaxed shape: 1.498 eV

## COCC1COOC1

atom	x (Å)	y (Å)	z (Å)	dx (Å)	dy (Å)	dz (Å)	Fx (eV/Å)	Fy (eV/Å)	Fz (eV/Å)	work (eV)
C1	1.951	-1.388	-1.427	-0.045	0.020	0.001	2.178	-1.101	0.457	0.060
O2	1.232	-0.258	-1.101	0.020	0.021	0.018	-0.668	0.215	-0.469	0.009
C3	0.579	-0.408	0.122	-0.015	-0.004	-0.017	0.156	0.068	1.049	0.010
C4	-0.274	0.821	0.384	-0.014	0.000	0.009	-0.055	0.238	-1.095	0.005
C5	-0.959	0.794	1.733	-0.005	0.028	-0.010	0.151	-2.152	0.324	0.032
O6	-2.312	1.043	1.522	0.015	0.006	0.032	-0.944	0.216	-0.808	0.019
O7	-2.566	0.341	0.241	-0.023	-0.016	0.021	0.752	0.851	-0.424	0.020
C8	-1.483	0.897	-0.594	-0.011	0.022	-0.037	0.287	-2.175	2.420	0.070
H9	2.425	-1.249	-2.394	-0.002	-0.004	0.019	-0.172	0.171	-0.143	0.002
H10	1.379	-2.325	-1.465	-0.009	-0.008	-0.018	-0.240	0.330	0.115	0.001
H11	2.825	-1.565	-0.703	0.023	-0.024	-0.003	-1.157	0.231	-0.646	0.015
H12	1.366	-0.501	0.896	0.013	0.002	-0.029	-0.376	-0.048	0.048	0.003
H13	-0.041	-1.333	0.173	-0.005	-0.030	0.005	0.219	0.462	-0.213	0.008
H14	0.321	1.730	0.260	-0.034	0.018	-0.003	0.138	-0.234	0.049	0.005
H15	-0.879	-0.217	2.219	-0.032	0.005	0.021	0.249	0.703	-0.412	0.007
H16	-0.595	1.524	2.405	0.023	-0.009	-0.033	0.274	0.838	0.698	0.012
H17	-1.343	0.216	-1.416	0.028	-0.007	0.006	-0.190	-0.064	-0.382	0.004
H18	-1.677	1.886	-0.864	0.021	-0.008	0.009	-0.601	1.452	-0.568	0.015

Sum of the work: 0.295 eV. Energy above the relaxed shape: 0.297 eV

## CCC[C@H](CN)C1CCC1

atom	x (Å)	y (Å)	z (Å)	dx (Å)	dy (Å)	dz (Å)	Fx (eV/Å)	Fy (eV/Å)	Fz (eV/Å)	work (eV)
C1	2.984	2.165	-0.456	-0.149	0.060	0.089	6.492	-1.589	0.015	0.531
C2	2.513	0.838	-0.226	0.059	0.057	-0.002	-3.700	-3.579	0.343	0.211
C3	0.899	0.916	-0.221	-0.044	0.058	0.190	5.763	-8.636	-10.807	1.404
C4	0.122	-0.324	-0.092	-0.049	0.074	-0.093	4.682	0.643	8.802	0.500
C5	0.515	-1.432	-0.779	0.028	0.127	0.156	1.088	-6.738	-8.712	1.092
N6	0.079	-2.879	-0.442	0.113	-0.050	-0.013	-5.887	2.918	1.756	0.417
C7	-1.177	0.028	-0.049	0.138	0.114	-0.095	-9.532	-0.882	5.273	0.958
C8	-1.858	1.135	1.165	-0.058	0.125	0.139	-9.587	-7.831	-10.803	0.962
C9	-3.275	0.295	1.256	-0.198	0.118	-0.008	11.099	-2.906	-0.012	1.270
C10	-2.318	-1.083	0.627	-0.003	-0.030	-0.107	0.906	1.902	4.213	0.255
H11	2.801	3.038	0.003	0.041	0.139	-0.101	-1.604	2.350	2.790	0.010
H12	2.912	2.412	-1.412	-0.022	0.011	0.163	-1.017	0.870	-4.531	0.353
H13	4.156	2.140	-0.455	-0.056	0.095	-0.040	-1.566	0.027	0.457	-0.036
H14	2.602	0.418	0.737	-0.068	-0.077	-0.072	1.286	-0.141	1.565	0.095
H15	2.905	-0.032	-0.921	0.029	-0.030	-0.064	-0.743	2.276	0.967	0.076
H16	0.632	1.704	0.163	0.061	0.001	-0.013	-3.320	7.819	3.977	0.123
H17	0.752	0.824	-1.438	0.036	-0.268	0.019	0.090	2.181	1.942	0.272
H18	0.450	-0.669	0.967	-0.037	0.021	-0.042	-0.877	0.328	-0.302	-0.026
H19	1.568	-1.685	-0.955	0.000	-0.014	0.064	0.097	1.253	0.448	-0.006
H20	0.105	-1.225	-1.938	-0.009	0.077	-0.001	1.026	-0.418	2.069	0.022
H21	-1.083	-2.875	-0.581	-0.040	-0.038	-0.123	4.016	-0.227	0.701	0.119
H22	0.349	-3.642	-1.006	0.073	-0.053	0.015	1.008	-0.076	-1.290	-0.029
H23	-1.721	-0.001	-0.917	-0.053	-0.150	0.047	-0.716	1.472	-2.877	0.159
H24	-1.265	1.153	1.791	-0.096	0.131	-0.126	9.688	-0.143	11.533	1.201
H25	-1.851	1.937	0.651	0.058	-0.089	-0.002	-0.797	6.100	-2.962	0.292
H26	-3.743	0.535	0.482	0.130	0.060	-0.100	-4.631	2.266	-6.046	-0.069
H27	-3.739	0.143	2.101	-0.264	0.011	-0.174	-2.288	-0.540	4.258	0.071
H28	-1.836	-1.657	1.560	-0.011	-0.058	0.020	-0.917	1.365	-1.905	0.054
H29	-2.905	-1.823	0.111	-0.038	-0.068	0.001	-0.057	-0.065	-0.864	-0.003

Sum of the work: 10.280 eV. Energy above the relaxed shape: 10.455 eV

## CN(C)/C=C/[C@H]1C[C@H]1C(F)F

atom	x (Å)	y (Å)	z (Å)	dx (Å)	dy (Å)	dz (Å)	Fx (eV/Å)	Fy (eV/Å)	Fz (eV/Å)	work (eV)
C1	0.300	-0.573	-2.671	0.000	0.000	0.000	-0.002	-0.008	0.047	0.000
N2	0.951	-1.052	-1.473	0.000	0.000	0.000	0.005	0.047	-0.026	0.000
C3	1.533	-2.372	-1.606	0.000	0.000	0.000	0.036	-0.018	0.001	0.000
C4	0.302	-0.811	-0.274	0.000	0.000	0.000	-0.024	-0.018	-0.034	0.000
C5	-0.783	-0.045	-0.079	0.000	0.000	0.000	0.083	-0.311	-0.107	0.000
C6	-1.341	0.240	1.266	0.000	0.000	0.000	0.193	-0.856	-0.865	0.000
C7	-0.479	0.265	2.494	0.000	0.000	0.000	1.006	-1.003	0.178	0.000
C8	-0.981	1.503	1.917	0.081	-0.046	-0.055	-4.502	2.817	2.958	0.328
C9	-0.142	2.524	1.337	0.000	0.000	0.000	1.398	0.279	-0.972	0.000
F10	-0.830	3.342	0.490	0.000	0.000	0.000	-0.116	-0.157	0.166	0.000
F11	0.421	3.335	2.277	0.000	0.000	0.000	-0.189	-0.140	0.065	0.000
H12	0.950	-0.759	-3.522	0.000	0.000	0.000	0.011	-0.004	-0.026	0.000
H13	-0.664	-1.068	-2.848	0.000	0.000	0.000	-0.007	-0.003	0.002	0.000
H14	0.127	0.498	-2.595	0.000	0.000	0.000	0.004	0.005	-0.002	0.000
H15	2.058	-2.631	-0.688	0.000	0.000	0.000	-0.009	-0.001	-0.015	0.000
H16	2.250	-2.373	-2.425	0.000	0.000	0.000	-0.017	-0.001	0.018	0.000
H17	0.779	-3.145	-1.803	0.000	0.000	0.000	0.001	0.005	0.000	0.000
H18	0.781	-1.284	0.576	0.000	0.000	0.000	-0.011	-0.003	-0.002	0.000
H19	-1.294	0.407	-0.920	0.000	0.000	0.000	0.000	0.009	0.035	0.000
H20	-2.353	-0.113	1.423	0.000	0.000	0.000	-0.016	0.209	0.013	0.000
H21	0.584	0.126	2.365	0.000	0.000	0.000	0.050	-0.308	-0.008	0.000
H22	-0.879	-0.128	3.415	0.000	0.000	0.000	-0.017	0.215	0.017	0.000
H23	-1.871	2.010	2.522	0.000	0.000	0.000	1.913	-1.012	-1.293	0.000
H24	0.662	2.056	0.771	0.000	0.000	0.000	0.209	0.258	-0.150	0.000

Sum of the work: 0.328 eV. Energy above the relaxed shape: 0.347 eV